# Effects of one substituent (calculated, isolated molecules, 298.15 K, ±3 kJ/mol)

## Bond dissociation enthalpy

| substituent | molecule | product | bond dissociation enthalpy (kJ/mol) |
| --- | --- | --- | --- |
| H | CCN[N+](=O)[O-] | C[CH]N[N+](=O)[O-] + [H] | 393 |
| ethynyl | C#CCCN[N+](=O)[O-] | C#CC[CH]N[N+](=O)[O-] + [H] | 398 |
| methyl | CCCN[N+](=O)[O-] | CC[CH]N[N+](=O)[O-] + [H] | 394 |
| methoxycarbonyl | COC(=O)CCN[N+](=O)[O-] | COC(=O)C[CH]N[N+](=O)[O-] + [H] | 397 |
| phenyl | O=[N+]([O-])NCCc1ccccc1 | O=[N+]([O-])N[CH]Cc1ccccc1 + [H] | 397 |
| carboxy | O=C(O)CCN[N+](=O)[O-] | O=C(O)C[CH]N[N+](=O)[O-] + [H] | 393 |
| trifluoromethyl | O=[N+]([O-])NCCC(F)(F)F | O=[N+]([O-])N[CH]CC(F)(F)F + [H] | 397 |

## Oxidation of the sulfur atom with hydrogen peroxide with OO

| substituent | molecule | product | reaction enthalpy (kJ/mol) |
| --- | --- | --- | --- |
| trimethylsilyl | C[Si](C)(C)CC(=O)SCCl | C[Si](C)(C)CC(=O)S(=O)CCl + O | -175 |
| acetyl | CC(=O)CC(=O)SCCl | CC(=O)CC(=O)S(=O)CCl + O | -177 |
| fluoro | O=C(CF)SCCl | O=C(CF)S(=O)CCl + O | -160 |
| difluoromethyl | O=C(CC(F)F)SCCl | O=C(CC(F)F)S(=O)CCl + O | -165 |
| carboxy | O=C(O)CC(=O)SCCl | O=C(O)CC(=O)S(=O)CCl + O | -176 |
| 4-fluorophenyl | O=C(Cc1ccc(F)cc1)SCCl | O=C(Cc1ccc(F)cc1)S(=O)CCl + O | -174 |
| H | CC(=O)SCCl | CC(=O)S(=O)CCl + O | -170 |
| 4-chlorophenyl | O=C(Cc1ccc(Cl)cc1)SCCl | O=C(Cc1ccc(Cl)cc1)S(=O)CCl + O | -174 |
| allyl | C=CCCC(=O)SCCl | C=CCCC(=O)S(=O)CCl + O | -173 |

## Proton affinity

| substituent | molecule | product | proton affinity (kJ/mol) |
| --- | --- | --- | --- |
| methoxycarbonyl | COC(=O)c1ccc2ccc(C(=O)O)nc2c1 | COC(=O)c1ccc2ccc(C(=O)O)[nH+]c2c1 | 929 |
| nitro | O=C(O)c1ccc2ccc([N+](=O)[O-])cc2n1 | O=C(O)c1ccc2ccc([N+](=O)[O-])cc2[nH+]1 | 897 |
| cyclopropyl | O=C(O)c1ccc2ccc(C3CC3)cc2n1 | O=C(O)c1ccc2ccc(C3CC3)cc2[nH+]1 | 953 |
| acetoxy | CC(=O)Oc1ccc2ccc(C(=O)O)nc2c1 | CC(=O)Oc1ccc2ccc(C(=O)O)[nH+]c2c1 | 944 |
| mercapto | O=C(O)c1ccc2ccc(S)cc2n1 | O=C(O)c1ccc2ccc(S)cc2[nH+]1 | 939 |
| hydroxy | O=C(O)c1ccc2ccc(O)cc2n1 | O=C(O)c1ccc2ccc(O)cc2[nH+]1 | 943 |
| amino | Nc1ccc2ccc(C(=O)O)nc2c1 | Nc1ccc2ccc(C(=O)O)[nH+]c2c1 | 968 |
| methyl | Cc1ccc2ccc(C(=O)O)nc2c1 | Cc1ccc2ccc(C(=O)O)[nH+]c2c1 | 945 |
| H | O=C(O)c1ccc2ccccc2n1 | O=C(O)c1ccc2ccccc2[nH+]1 | 934 |
| carboxy | O=C(O)c1ccc2ccc(C(=O)O)nc2c1 | O=C(O)c1ccc2ccc(C(=O)O)[nH+]c2c1 | 921 |
| acetyl | CC(=O)c1ccc2ccc(C(=O)O)nc2c1 | CC(=O)c1ccc2ccc(C(=O)O)[nH+]c2c1 | 924 |
| methylsulfonyl | CS(=O)(=O)c1ccc2ccc(C(=O)O)nc2c1 | CS(=O)(=O)c1ccc2ccc(C(=O)O)[nH+]c2c1 | 911 |